Computed isomers (isolated molecules, 298.15 K, machine-learned potential, ±0.3 kcal/mol)

C13H14:

isomer: ΔH relative to the lowest isomer listed (kcal/mol)
C#CC[C@H]1C[C@@H]1c1ccc(C)cc1: 0.0
C#CC[C@H]1C[C@H]1c1ccc(C)cc1: 0.9

C15H23N5O2:

CC(=O)N[C@H]1C[C@H]2CCCC[C@@H]2[C@@H](NC(=O)n2cncn2)C1: 0.0
CC(=O)N[C@H]1C[C@H]2CCCC[C@H]2[C@H](NC(=O)n2cncn2)C1: 2.5
CC(=O)N[C@H]1C[C@@H]2CCCC[C@H]2[C@H](NC(=O)n2cncn2)C1: 6.0
CC(=O)N[C@H]1C[C@H]2CCCC[C@@H]2[C@H](NC(=O)n2cncn2)C1: 7.6

C10H10N2O:

C[C@H]1C[C@H](C#N)c2ccncc2O1: 0.0
C[C@H]1C[C@@H](C#N)c2ccncc2O1: 0.1

C12H17BN2O4S:

O=C(N[C@H]1SCC[C@H](O)CN1B(O)O)c1ccccc1: 0.0
O=C(N[C@H]1SCC[C@@H](O)CN1B(O)O)c1ccccc1: 0.9